## Proton affinities (calculated, gas phase, 298.15 K, ±0.02 eV)

### C=CC(OC(C)=O)c1ccccc1

ion formed: atom, proton affinity (eV)
C=CC(OC(C)=[OH+])c1ccccc1: O, 8.896

### CS(=O)(=O)c1cc(C#N)cc(C=O)c1

CS(=O)(=[OH+])c1cc(C#N)cc(C=O)c1: O, 8.087
CS(=O)(=O)c1cc(C#[NH+])cc(C=O)c1: N, 8.064
CS(=O)(=O)c1cc(C#N)cc(C=[OH+])c1: O, 8.001

### COCCC(C)=O

COCCC(C)=[OH+]: O, 9.160

### O=CC1CCC=CC1c1ccc(C(F)(F)F)cc1

[OH+]=CC1CCC=CC1c1ccc(C(F)(F)F)cc1: O, 8.436

### C=CC(OC(=O)Cc1ccc(N)cc1)C(N)=O

C=CC(OC(=O)Cc1ccc(N)cc1)C(N)=[OH+]: O, 9.381
C=CC(OC(=O)Cc1ccc([NH3+])cc1)C(N)=O: N, 9.246

### CN(C=CCc1ccccc1)CCC#N

C[NH+](C=CCc1ccccc1)CCC#N: N, 9.717
CN(C=CCc1ccccc1)CCC#[NH+]: N, 8.658

### NNc1ccccc1S

N[NH2+]c1ccccc1S: N, 9.255
[NH3+]Nc1ccccc1S: N, 9.245

### O=Cn1cccc1

[OH+]=Cn1cccc1: O, 8.491

### NC(=O)C=CS

NC(=[OH+])C=CS: O, 9.065

### C#CCS(=O)(=O)NCF

C#CCS(=O)(=[OH+])NCF: O, 7.979

### NC(=O)C1CCCCC1Cc1ccccc1

NC(=[OH+])C1CCCCC1Cc1ccccc1: O, 9.361

### CCCC=CNC(C)=O

CCCC=CNC(C)=[OH+]: O, 9.299